Enthalpies of homolysis (computed, gas phase, 298.15 K, ±0.02 eV)

CN(C)C1CCN(CO)C(=O)C1:

bond	radicals formed	enthalpy of homolysis (eV)
C-N	methyl radical, [CH3] + C[N]C1CCN(CO)C(=O)C1	3.350
C-N	C[N]C + O=C1C[CH]CCN1CO	3.380
C-N	CN(C)C1CC[N]C(=O)C1 + [CH2]O	4.110
C-O	[CH2]N1CCC(N(C)C)CC1=O + hydroxyl radical, [OH]	4.025
C-H	[CH2]N(C)C1CCN(CO)C(=O)C1 + hydrogen atom, [H]	4.037
C-H	CN(C)[C]1CCN(CO)C(=O)C1 + hydrogen atom, [H]	3.971
C-H	CN(C)C1[CH]CN(CO)C(=O)C1 + hydrogen atom, [H]	4.333
C-H	CN(C)C1C[CH]N(CO)C(=O)C1 + hydrogen atom, [H]	3.970
C-H	CN(C)C1CCN([CH]O)C(=O)C1 + hydrogen atom, [H]	4.021
O-H	CN(C)C1CCN(C[O])C(=O)C1 + hydrogen atom, [H]	4.653
C-H	CN(C)C1[CH]C(=O)N(CO)CC1 + hydrogen atom, [H]	4.086

CN(C)C1CCN(Cc2ccccc2)C(=O)C1:

bond	radicals formed	enthalpy of homolysis (eV)
C-N	methyl radical, [CH3] + C[N]C1CCN(Cc2ccccc2)C(=O)C1	3.347
C-N	C[N]C + O=C1C[CH]CCN1Cc1ccccc1	3.385
C-N	CN(C)C1CC[N]C(=O)C1 + benzyl radical, [CH2]c1ccccc1	3.519
C-C	[CH2]N1CCC(N(C)C)CC1=O + phenyl radical, [c]1ccccc1	4.200
C-H	[CH2]N(C)C1CCN(Cc2ccccc2)C(=O)C1 + hydrogen atom, [H]	3.977
C-H	CN(C)[C]1CCN(Cc2ccccc2)C(=O)C1 + hydrogen atom, [H]	3.978
C-H	CN(C)C1[CH]CN(Cc2ccccc2)C(=O)C1 + hydrogen atom, [H]	4.318
C-H	CN(C)C1C[CH]N(Cc2ccccc2)C(=O)C1 + hydrogen atom, [H]	3.957
C-H	CN(C)C1CCN([CH]c2ccccc2)C(=O)C1 + hydrogen atom, [H]	3.817
C-H	CN(C)C1CCN(Cc2[c]cccc2)C(=O)C1 + hydrogen atom, [H]	4.875
C-H	CN(C)C1CCN(Cc2c[c]ccc2)C(=O)C1 + hydrogen atom, [H]	4.876
C-H	CN(C)C1CCN(Cc2cc[c]cc2)C(=O)C1 + hydrogen atom, [H]	4.888
C-H	CN(C)C1[CH]C(=O)N(Cc2ccccc2)CC1 + hydrogen atom, [H]	4.090

CN(C)C1CCN(F)C(=O)C1:

bond	radicals formed	enthalpy of homolysis (eV)
C-N	methyl radical, [CH3] + C[N]C1CCN(F)C(=O)C1	3.353
C-N	C[N]C + O=C1C[CH]CCN1F	3.369
F-N	CN(C)C1CC[N]C(=O)C1 + fluorine atom, [F]	3.069
C-H	[CH2]N(C)C1CCN(F)C(=O)C1 + hydrogen atom, [H]	3.992
C-H	CN(C)[C]1CCN(F)C(=O)C1 + hydrogen atom, [H]	3.958
C-H	CN(C)C1[CH]CN(F)C(=O)C1 + hydrogen atom, [H]	4.314
C-H	CN(C)C1C[CH]N(F)C(=O)C1 + hydrogen atom, [H]	4.107
C-H	CN(C)C1[CH]C(=O)N(F)CC1 + hydrogen atom, [H]	4.103

CN(C)C1CCN(N(C)C)C(=O)C1:

bond	radicals formed	enthalpy of homolysis (eV)
C-N	methyl radical, [CH3] + C[N]C1CCN(N(C)C)C(=O)C1	3.348
C-N	C[N]C + CN(C)N1CC[CH]CC1=O	3.384
N-N	CN(C)C1CC[N]C(=O)C1 + C[N]C	2.935
C-N	C[N]N1CCC(N(C)C)CC1=O + methyl radical, [CH3]	3.022
C-H	[CH2]N(C)C1CCN(N(C)C)C(=O)C1 + hydrogen atom, [H]	3.978
C-H	CN(C)[C]1CCN(N(C)C)C(=O)C1 + hydrogen atom, [H]	3.977
C-H	CN(C)C1[CH]CN(N(C)C)C(=O)C1 + hydrogen atom, [H]	4.326
C-H	CN(C)C1C[CH]N(N(C)C)C(=O)C1 + hydrogen atom, [H]	3.963
C-H	[CH2]N(C)N1CCC(N(C)C)CC1=O + hydrogen atom, [H]	4.140
C-H	CN(C)C1[CH]C(=O)N(N(C)C)CC1 + hydrogen atom, [H]	4.084

CN(C)C1CCN(O)C(=O)C1:

bond	radicals formed	enthalpy of homolysis (eV)
C-N	methyl radical, [CH3] + C[N]C1CCN(O)C(=O)C1	3.362
C-N	C[N]C + O=C1C[CH]CCN1O	3.395
N-O	CN(C)C1CC[N]C(=O)C1 + hydroxyl radical, [OH]	3.097
C-H	[CH2]N(C)C1CCN(O)C(=O)C1 + hydrogen atom, [H]	3.997
C-H	CN(C)[C]1CCN(O)C(=O)C1 + hydrogen atom, [H]	3.986
C-H	CN(C)C1[CH]CN(O)C(=O)C1 + hydrogen atom, [H]	4.348
C-H	CN(C)C1C[CH]N(O)C(=O)C1 + hydrogen atom, [H]	3.991
O-H	CN(C)C1CCN([O])C(=O)C1 + hydrogen atom, [H]	3.613
C-H	CN(C)C1[CH]C(=O)N(O)CC1 + hydrogen atom, [H]	4.096

CN(C)C1CCN(S)C(=O)C1:

bond	radicals formed	enthalpy of homolysis (eV)
C-N	methyl radical, [CH3] + C[N]C1CCN(S)C(=O)C1	3.367
C-N	C[N]C + O=C1C[CH]CCN1S	3.394
N-S	CN(C)C1CC[N]C(=O)C1 + sulfanyl radical, [SH]	2.961
C-H	[CH2]N(C)C1CCN(S)C(=O)C1 + hydrogen atom, [H]	4.009
C-H	CN(C)[C]1CCN(S)C(=O)C1 + hydrogen atom, [H]	3.983
C-H	CN(C)C1[CH]CN(S)C(=O)C1 + hydrogen atom, [H]	4.338
C-H	CN(C)C1C[CH]N(S)C(=O)C1 + hydrogen atom, [H]	4.001
S-H	CN(C)C1CCN([S])C(=O)C1 + hydrogen atom, [H]	3.268
C-H	CN(C)C1[CH]C(=O)N(S)CC1 + hydrogen atom, [H]	4.103